Calculated positions (Å), relaxed molecules. Atoms in the order of the SMILES, hydrogens last

## CCCC(=S)OCF

atom,x (Å),y (Å),z (Å)
C1,-2.039,-0.270,0.416
C2,-0.831,-0.450,1.322
C3,0.323,-1.192,0.636
C4,0.815,-0.466,-0.579
S5,0.729,-1.016,-2.104
O6,1.327,0.730,-0.201
C7,1.770,1.616,-1.190
F8,0.701,2.292,-1.701
H9,-2.395,-1.231,0.043
H10,-2.857,0.209,0.951
H11,-1.799,0.349,-0.448
H12,-0.476,0.519,1.669
H13,-1.111,-1.023,2.207
H14,1.160,-1.284,1.330
H15,0.010,-2.187,0.332
H16,2.258,1.080,-1.999
H17,2.417,2.325,-0.684

## C[S@](=O)CCBr

atom,x (Å),y (Å),z (Å)
C1,1.673,-1.079,0.757
S2,-0.115,-1.028,0.602
O3,-0.486,-1.963,-0.485
C4,-0.183,0.637,-0.114
C5,-1.608,0.920,-0.522
Br6,-1.733,2.684,-1.326
H7,1.925,-2.055,1.164
H8,2.001,-0.294,1.436
H9,2.112,-0.958,-0.231
H10,0.168,1.342,0.640
H11,0.483,0.652,-0.976
H12,-2.286,0.925,0.326
H13,-1.952,0.214,-1.269

## C[Si](C)(C)CSSCCN

atom,x (Å),y (Å),z (Å)
C1,1.891,2.790,-0.110
Si2,1.852,0.995,-0.613
C3,0.979,0.791,-2.249
C4,3.581,0.300,-0.708
C5,0.924,0.000,0.700
S6,-0.772,0.595,0.872
S7,-1.566,-0.606,2.314
C8,-2.088,-2.070,1.369
C9,-3.235,-1.799,0.417
N10,-4.426,-1.419,1.168
H11,2.364,2.915,0.865
H12,0.883,3.201,-0.044
H13,2.450,3.385,-0.833
H14,-0.029,1.204,-2.212
H15,0.898,-0.263,-2.520
H16,1.521,1.300,-3.048
H17,3.567,-0.759,-0.973
H18,4.099,0.397,0.248
H19,4.171,0.823,-1.461
H20,0.913,-1.052,0.408
H21,1.429,0.086,1.664
H22,-1.220,-2.467,0.842
H23,-2.394,-2.787,2.132
H24,-3.452,-2.721,-0.125
H25,-2.911,-1.052,-0.316
H26,-4.240,-0.563,1.676
H27,-5.191,-1.224,0.538

## CC(=O)Oc1ncccc1-c1ccc(Cl)cc1

atom,x (Å),y (Å),z (Å)
C1,2.166,-1.711,-2.010
C2,1.941,-0.969,-0.731
O3,2.411,0.089,-0.424
O4,1.077,-1.662,0.070
C5,0.723,-1.038,1.256
N6,1.290,-1.529,2.334
C7,0.952,-0.979,3.507
C8,0.056,0.070,3.618
C9,-0.526,0.569,2.459
C10,-0.205,0.009,1.227
C11,-0.800,0.518,-0.027
C12,-0.815,1.890,-0.280
C13,-1.390,2.397,-1.438
C14,-1.957,1.519,-2.351
Cl15,-2.678,2.140,-3.796
C16,-1.955,0.149,-2.123
C17,-1.374,-0.346,-0.963
H18,1.261,-1.639,-2.613
H19,2.355,-2.762,-1.808
H20,2.997,-1.265,-2.545
H21,1.427,-1.403,4.382
H22,-0.186,0.483,4.586
H23,-1.243,1.377,2.503
H24,-0.351,2.566,0.425
H25,-1.393,3.458,-1.637
H26,-2.410,-0.517,-2.842
H27,-1.377,-1.411,-0.778

## COCC[C@](O)(CC#N)OC

atom,x (Å),y (Å),z (Å)
C1,0.772,-3.226,0.838
O2,0.679,-1.832,1.048
C3,-0.660,-1.371,0.922
C4,-0.673,0.134,1.070
C5,0.150,0.847,0.003
O6,1.520,0.595,0.138
C7,0.036,2.372,0.137
C8,-1.309,2.861,-0.146
N9,-2.379,3.239,-0.368
O10,-0.351,0.388,-1.228
C11,0.255,0.952,-2.380
H12,0.438,-3.491,-0.168
H13,1.815,-3.505,0.960
H14,0.165,-3.766,1.569
H15,-1.057,-1.660,-0.054
H16,-1.277,-1.831,1.701
H17,-0.280,0.413,2.048
H18,-1.707,0.476,1.003
H19,1.603,-0.343,0.362
H20,0.318,2.653,1.150
H21,0.745,2.844,-0.541
H22,-0.050,0.335,-3.219
H23,-0.093,1.973,-2.552
H24,1.341,0.940,-2.295

## C=C[C@H](O/C=C\NC(C)=O)c1ccccc1

atom,x (Å),y (Å),z (Å)
C1,-2.975,1.131,-1.657
C2,-1.960,1.203,-0.800
C3,-0.646,0.524,-1.024
O4,-0.446,-0.350,0.089
C5,0.638,-1.180,-0.034
C6,0.739,-2.248,0.757
N7,-0.243,-2.563,1.692
C8,-0.161,-3.666,2.497
C9,-1.329,-3.873,3.426
O10,0.786,-4.427,2.462
C11,0.475,1.534,-1.149
C12,0.861,1.987,-2.407
C13,1.855,2.952,-2.533
C14,2.473,3.465,-1.399
C15,2.093,3.011,-0.139
C16,1.096,2.051,-0.013
H17,-3.901,1.654,-1.479
H18,-2.900,0.545,-2.564
H19,-2.035,1.791,0.108
H20,-0.699,-0.071,-1.941
H21,1.398,-0.915,-0.754
H22,1.584,-2.915,0.724
H23,-1.050,-1.966,1.741
H24,-2.057,-3.066,3.388
H25,-1.818,-4.808,3.161
H26,-0.951,-3.973,4.440
H27,0.384,1.585,-3.291
H28,2.152,3.294,-3.515
H29,3.250,4.210,-1.494
H30,2.575,3.404,0.745
H31,0.809,1.685,0.962

## COC(=O)[C@@H]1[C@H]2[C@H](c3ccc(N)cc3)[C@@H]12

atom,x (Å),y (Å),z (Å)
C1,-3.481,3.228,-3.263
O2,-2.266,2.478,-3.160
C3,-2.068,1.911,-1.961
O4,-2.835,2.014,-1.036
C5,-0.789,1.151,-1.931
C6,-0.788,-0.069,-1.064
C7,0.679,-0.136,-0.771
C8,1.128,-0.852,0.451
C9,0.386,-0.835,1.634
C10,0.822,-1.510,2.764
C11,2.022,-2.226,2.746
N12,2.431,-2.958,3.865
C13,2.767,-2.248,1.568
C14,2.322,-1.569,0.442
C15,-0.075,1.149,-0.616
H16,-3.492,4.028,-2.528
H17,-4.338,2.582,-3.097
H18,-3.490,3.630,-4.270
H19,-0.222,1.159,-2.856
H20,-1.620,-0.580,-0.613
H21,1.358,-0.223,-1.616
H22,-0.547,-0.288,1.676
H23,0.228,-1.487,3.668
H24,3.424,-3.110,3.915
H25,2.074,-2.605,4.738
H26,3.695,-2.803,1.533
H27,2.917,-1.598,-0.463
H28,-0.248,1.764,0.249

## Cc1ccc(C[C@H](O)Oc2ccccc2)cc1

atom,x (Å),y (Å),z (Å)
C1,1.314,4.281,2.553
C2,1.385,3.213,1.500
C3,1.196,3.513,0.154
C4,1.242,2.514,-0.815
C5,1.477,1.185,-0.464
C6,1.476,0.107,-1.512
C7,0.118,-0.578,-1.635
O8,-0.919,0.328,-1.860
O9,-0.067,-1.313,-0.443
C10,-1.037,-2.279,-0.429
C11,-2.011,-2.431,-1.411
C12,-2.933,-3.470,-1.295
C13,-2.901,-4.338,-0.213
C14,-1.930,-4.165,0.771
C15,-1.002,-3.143,0.666
C16,1.668,0.883,0.886
C17,1.626,1.881,1.848
H18,1.447,5.270,2.118
H19,0.346,4.266,3.056
H20,2.081,4.136,3.312
H21,1.017,4.538,-0.144
H22,1.103,2.771,-1.857
H23,1.713,0.535,-2.486
H24,2.218,-0.657,-1.284
H25,0.106,-1.261,-2.486
H26,-0.840,1.028,-1.203
H27,-2.076,-1.740,-2.237
H28,-3.689,-3.585,-2.059
H29,-3.624,-5.136,-0.131
H30,-1.894,-4.832,1.620
H31,-0.237,-2.998,1.415
H32,1.845,-0.143,1.179
H33,1.782,1.626,2.889